Conformers of C[C@@H]1CO[C@@H](Oc2cn(B(O)O)nn2)SC1, computed (gas phase, atoms numbered as in the SMILES, hydrogens last, machine-learned potential, ±0.1 kcal/mol):

conformer  shape                                                                                                                                                                       ΔE (kcal/mol)
1          O4-C5-O6-C7 -73°; C5-O6-C7-C8 165°; C8-N9-B10-O11 1°; N9-B10-O11-H25 -180°; N9-B10-O12-H26 0°; C1 on C2 equatorial; O6 on C5 equatorial; hydrogen bond O12-H···N13 2.27 Å   0.00
2          O4-C5-O6-C7 64°; C5-O6-C7-C8 -28°; C8-N9-B10-O11 -180°; N9-B10-O11-H25 0°; N9-B10-O12-H26 180°; C1 on C2 equatorial; O6 on C5 equatorial; hydrogen bond O11-H···N13 2.26 Å  1.03
3          O4-C5-O6-C7 74°; C5-O6-C7-C8 158°; C8-N9-B10-O11 0°; N9-B10-O11-H25 180°; N9-B10-O12-H26 0°; hydrogen bond O12-H···N13 2.27 Å                                               3.30
4          O4-C5-O6-C7 -71°; C5-O6-C7-C8 24°; C8-N9-B10-O11 179°; N9-B10-O11-H25 0°; N9-B10-O12-H26 0°; C1 on C2 equatorial; O6 on C5 equatorial; hydrogen bond O11-H···N13 2.24 Å     5.32
5          O4-C5-O6-C7 71°; C5-O6-C7-C8 165°; C8-N9-B10-O11 1°; N9-B10-O11-H25 0°; N9-B10-O12-H26 0°; hydrogen bond O12-H···N13 2.23 Å                                                 7.09